## Effects of one substituent, computed (gas phase, 298.15 K, machine-learned potential, ±2 kJ/mol)

### Bond dissociation enthalpy

| substituent | molecule | product | bond dissociation enthalpy (kJ/mol) |
| --- | --- | --- | --- |
| methyl | CCCCCC1CC1 | [CH2]CCC + [CH2]C1CC1 | 360 |
| hydroxymethyl | OCCCCCC1CC1 | [CH2]CCCO + [CH2]C1CC1 | 360 |
| methylthio | CSCCCCC1CC1 | [CH2]CCSC + [CH2]C1CC1 | 361 |
| cyano | N#CCCCCC1CC1 | [CH2]CCC#N + [CH2]C1CC1 | 363 |
| nitro | O=[N+]([O-])CCCCC1CC1 | [CH2]CC[N+](=O)[O-] + [CH2]C1CC1 | 364 |

### Deprotonation enthalpy

| substituent | molecule | product | deprotonation enthalpy (kJ/mol) |
| --- | --- | --- | --- |
| methoxycarbonyl | COC(=O)CC(=O)NCNC(C)=O | COC(=O)[CH-]C(=O)NCNC(C)=O | 1415 |
| vinyl | C=CCC(=O)NCNC(C)=O | C=C[CH-]C(=O)NCNC(C)=O | 1472 |
| mercapto | CC(=O)NCNC(=O)CS | CC(=O)NCNC(=O)[CH-]S | 1482 |
| bromo | CC(=O)NCNC(=O)CBr | CC(=O)NCNC(=O)[CH-]Br | 1494 |
| dimethylamino | CC(=O)NCNC(=O)CN(C)C | CC(=O)NCNC(=O)[CH-]N(C)C | 1534 |